Bonds broken and formed (computed, gas phase, 298.15 K, bond dissociation enthalpies in kJ/mol, from a machine-learned potential, ±2 kJ/mol):

CC(=S)S(C)(=O)=O + N -> CN + CS(=O)(=O)C=S; broken C-C in CC(=S)S(C)(=O)=O 367.4, N-H in N 448.6; formed C-N in CN 352.4, C-H in CS(=O)(=O)C=S 386.2; ΔH 816.0 - 738.6 = 77.4 kJ/mol

NC(=O)C1CCCC1 + O -> NC(=O)O + C1CCCC1; broken C-C in NC(=O)C1CCCC1 351.1, O-H in O 496.4; formed C-O in NC(=O)O 457.1, C-H in C1CCCC1 402.0; ΔH 847.5 - 859.1 = -11.6 kJ/mol